Relaxed molecules: computed positions (Å); atoms in no particular order

atom x y z
H1 -3.418 -2.268 1.704
C2 -1.220 -1.355 0.327
H3 -1.288 -3.190 2.397
C4 -2.681 0.070 -1.133
H5 0.589 0.112 -0.809
H6 -3.193 0.236 -2.069
C7 1.623 1.918 -0.048
H8 -0.199 -1.683 0.094
C9 3.029 1.392 -0.022
H10 -2.283 -3.886 0.314
H11 3.308 0.825 0.860
H12 -2.777 0.820 -0.361
H13 3.656 2.114 -1.898
H14 1.482 2.506 -0.958
H15 -1.851 -1.761 -1.730
Si16 -2.105 -2.756 1.248
H17 4.910 1.151 -0.942
C18 0.610 0.811 0.016
C19 -0.230 0.689 1.044
H20 1.468 2.591 0.800
C21 3.912 1.559 -1.004
O22 -1.170 -0.275 1.256
H23 -0.235 1.398 1.862
C24 -1.938 -1.019 -0.943

Bonds of each atom but hydrogen, with their lengths:
C2: H8 1.097, Si16 1.896, O22 1.425, C24 1.497
C4: H6 1.080, H12 1.081, C24 1.332
C7: C9 1.501, H14 1.093, C18 1.502, H20 1.094
C9: C7 1.501, H11 1.085, C21 1.331
Si16: H1 1.473, C2 1.896, H3 1.475, H10 1.477
C18: H5 1.082, C7 1.502, C19 1.333
C19: C18 1.333, O22 1.363, H23 1.083
C21: C9 1.331, H13 1.083, H17 1.080
O22: C2 1.425, C19 1.363
C24: C2 1.497, C4 1.332, H15 1.085

Double bonds: C4=C24, C9=C21, C18=C19

SMILES: C=CC/C=C/O[C@@H]([SiH3])C=C

Atoms in the order of the SMILES: C21, C9, C7, C18, C19, O22, C2, Si16, C24, C4

---

atom x y z
H1 -1.299 3.254 -0.799
C2 2.301 -1.200 1.442
C3 1.215 -1.391 0.403
C4 -0.620 2.460 -0.496
H5 1.276 0.684 -0.342
C6 0.970 -2.436 -1.693
H7 -3.090 0.722 0.977
C8 0.609 -0.068 0.059
H9 -2.228 2.078 1.724
H10 3.288 -0.932 1.027
N11 -1.395 1.316 -0.075
O12 2.119 -1.308 2.629
C13 -0.700 0.173 0.247
H14 -3.186 2.329 0.252
H15 -1.323 -0.608 0.668
H16 0.000 2.193 -1.350
C17 -2.530 1.631 0.769
H18 1.565 -2.896 -2.477
H19 0.404 -1.599 -2.105
H20 0.453 -2.055 0.827
H21 0.030 2.835 0.303
H22 0.267 -3.174 -1.295
O23 1.871 -2.010 -0.693

Bonds of each atom but hydrogen, with their lengths:
C2: C3 1.515, H10 1.104, O12 1.206
C3: C2 1.515, C8 1.495, H20 1.096, O23 1.419
C4: H1 1.088, N11 1.445, H16 1.089, H21 1.096
C6: H18 1.086, H19 1.091, H22 1.094, O23 1.412
C8: C3 1.495, H5 1.082, C13 1.344
N11: C4 1.445, C13 1.376, C17 1.449
O12: C2 1.206
C13: C8 1.344, N11 1.376, H15 1.084
C17: H7 1.088, H9 1.097, N11 1.449, H14 1.088
O23: C3 1.419, C6 1.412

Double bonds: C2=O12, C8=C13

SMILES: CO[C@@H](C=O)/C=C/N(C)C

Atoms in the order of the SMILES: C6, O23, C3, C2, O12, C8, C13, N11, C17, C4

---

atom x y z
Cl1 2.092 -1.631 2.260
C2 1.281 -0.038 2.275
C3 -1.380 -0.358 -0.085
O4 0.575 0.193 1.098
H5 2.049 0.720 2.339
H6 -0.813 -1.193 1.772
H7 0.243 -0.837 -2.516
H8 0.630 -0.027 3.145
H9 1.199 0.191 -1.392
C10 0.410 0.168 -2.137
H11 -2.291 -0.930 -0.165
H12 0.631 0.854 -2.950
S13 -1.081 0.761 -1.405
O14 -2.149 0.565 -2.339
C15 -0.580 -0.501 0.971
O16 -0.818 2.063 -0.870

Bonds of each atom but hydrogen, with their lengths:
Cl1: C2 1.788
C2: Cl1 1.788, O4 1.392, H5 1.081, H8 1.087
C3: H11 1.079, S13 1.756, C15 1.333
O4: C2 1.392, C15 1.353
C10: H7 1.087, H9 1.085, H12 1.086, S13 1.764
S13: C3 1.756, C10 1.764, O14 1.432, O16 1.432
O14: S13 1.432
C15: C3 1.333, O4 1.353, H6 1.084
O16: S13 1.432

Double bonds: C3=C15, S13=O14, S13=O16

SMILES: CS(=O)(=O)/C=C\OCCl

Atoms in the order of the SMILES: C10, S13, O14, O16, C3, C15, O4, C2, Cl1

---

atom x y z
C1 -0.246 -0.012 -0.321
H2 -1.236 0.676 -2.073
O3 0.676 0.989 -0.313
H4 -1.837 -0.868 -1.412
C5 -0.302 -0.609 0.898
C6 -0.963 -0.249 -1.578
H7 0.885 -0.126 2.752
C8 1.211 1.020 0.935
H9 -0.940 -1.431 1.170
H10 1.964 1.766 1.104
C11 0.651 0.068 1.721
Br12 0.136 -1.222 -2.883

Bonds of each atom but hydrogen, with their lengths:
C1: O3 1.361, C5 1.358, C6 1.466
O3: C1 1.361, C8 1.358
C5: C1 1.358, H9 1.076, C11 1.430
C6: C1 1.466, H2 1.084, H4 1.084, Br12 1.964
C8: O3 1.358, H10 1.073, C11 1.356
C11: C5 1.430, H7 1.075, C8 1.356
Br12: C6 1.964

Aromatic bonds: C1:O3, C1:C5, O3:C8, C5:C11, C8:C11

SMILES: BrCc1ccco1

Atoms in the order of the SMILES: Br12, C6, C1, C5, C11, C8, O3

---

atom x y z
H1 -1.642 2.202 0.672
H2 3.450 -0.343 -0.542
C3 0.325 0.400 -0.409
C4 0.319 1.308 0.816
O5 2.617 -0.177 -0.099
H6 -2.767 0.205 1.987
H7 -2.012 -1.817 0.938
C8 -0.188 -0.995 -0.015
H9 0.779 2.267 0.567
C10 -1.436 -0.905 0.830
H11 -1.080 1.993 2.312
H12 0.933 0.852 1.594
C13 -0.647 -2.482 -2.187
C14 -1.099 1.516 1.331
C15 1.692 0.325 -1.058
C16 -0.434 -1.820 -1.202
H17 0.601 -1.484 0.566
H18 -0.836 -3.073 -3.049
H19 1.989 1.328 -1.384
C20 -1.846 0.219 1.417
H21 1.650 -0.328 -1.933
H22 -0.364 0.810 -1.154

Bonds of each atom but hydrogen, with their lengths:
C3: C4 1.525, C8 1.538, C15 1.515, H22 1.094
C4: C3 1.525, H9 1.092, H12 1.091, C14 1.523
O5: H2 0.958, C15 1.424
C8: C3 1.538, C10 1.510, C16 1.466, H17 1.095
C10: H7 1.084, C8 1.510, C20 1.333
C13: C16 1.206, H18 1.062
C14: H1 1.095, C4 1.523, H11 1.091, C20 1.499
C15: C3 1.515, O5 1.424, H19 1.096, H21 1.093
C16: C8 1.466, C13 1.206
C20: H6 1.083, C10 1.333, C14 1.499

Double bond: C10=C20
Triple bond: C13#C16

SMILES: C#C[C@@H]1C=CCC[C@H]1CO

Atoms in the order of the SMILES: C13, C16, C8, C10, C20, C14, C4, C3, C15, O5

---

atom x y z
C1 0.758 -0.710 -1.294
C2 0.774 -3.049 -4.252
C3 0.232 1.349 1.565
N4 -0.024 4.021 2.407
H5 -1.114 -0.818 -2.284
H6 0.880 -0.631 1.898
C7 0.360 -0.089 1.100
C8 0.213 -2.961 -3.190
H9 1.150 1.059 3.490
H10 1.269 -3.141 -5.187
C11 0.536 3.093 3.182
H12 2.180 0.256 -0.101
C13 -0.464 -2.811 -1.904
H14 0.884 3.430 4.151
C15 0.685 1.761 2.811
C16 -0.592 -1.334 -1.470
C17 -0.457 3.617 1.208
H18 -1.459 -3.252 -1.969
C19 -1.000 -0.703 0.916
C20 1.186 -0.171 -0.152
H21 -2.424 -1.654 -0.278
H22 0.084 -3.358 -1.134
C23 -0.355 2.313 0.747
H24 1.415 -0.728 -2.155
H25 -0.723 2.049 -0.235
H26 -0.909 4.380 0.587
H27 -1.662 -0.674 1.773
C28 -1.423 -1.241 -0.227

Bonds of each atom but hydrogen, with their lengths:
C1: C16 1.498, C20 1.333, H24 1.083
C2: C8 1.204, H10 1.062
C3: C7 1.517, C15 1.388, C23 1.394
N4: C11 1.332, C17 1.337
C7: C3 1.517, H6 1.096, C19 1.503, C20 1.502
C8: C2 1.204, C13 1.461
C11: N4 1.332, H14 1.083, C15 1.391
C13: C8 1.461, C16 1.545, H18 1.090, H22 1.092
C15: C3 1.388, H9 1.082, C11 1.391
C16: C1 1.498, H5 1.096, C13 1.545, C28 1.498
C17: N4 1.337, C23 1.387, H26 1.083
C19: C7 1.503, H27 1.083, C28 1.332
C20: C1 1.333, C7 1.502, H12 1.083
C23: C3 1.394, C17 1.387, H25 1.081
C28: C16 1.498, C19 1.332, H21 1.084

Double bonds: C1=C20, C19=C28
Triple bond: C2#C8
Aromatic bonds: C3:C15, C3:C23, N4:C11, N4:C17, C11:C15, C17:C23

SMILES: C#CC[C@H]1C=C[C@H](c2ccncc2)C=C1

Atoms in the order of the SMILES: C2, C8, C13, C16, C28, C19, C7, C3, C23, C17, N4, C11, C15, C20, C1